# Bond dissociation enthalpies (computed, gas phase, 298.15 K, some bonds left out, from a machine-learned potential, ±0.5 kcal/mol)

## C=CCCC(=O)OC(C)CC

bond	radicals formed	bond dissociation enthalpy (kcal/mol)
C-H	[CH]=CCCC(=O)OC(C)CC + hydrogen atom, [H]	111.0
C-H	C=[C]CCC(=O)OC(C)CC + hydrogen atom, [H]	108.2
C-H	[CH2]C(CC)OC(=O)CCC=C + hydrogen atom, [H]	102.9
C-H	[CH2]CC(C)OC(=O)CCC=C + hydrogen atom, [H]	102.2
C-O	C=CCC[C]=O + CCC(C)[O]	101.5
C-C	vinyl radical, [CH]=C + [CH2]CC(=O)OC(C)CC	100.5
C-H	C=CCCC(=O)OC(C)[CH]C + hydrogen atom, [H]	99.9
C-H	C=CCCC(=O)O[C](C)CC + hydrogen atom, [H]	99.6
C-H	C=CC[CH]C(=O)OC(C)CC + hydrogen atom, [H]	94.5
C-C	[CH2]CC=C + CCC(C)O[C]=O	93.3
C-O	C=CCCC([O])=O + C[CH]CC	91.4
C-C	[CH2]C(C)OC(=O)CCC=C + methyl radical, [CH3]	91.0
C-C	C=CCCC(=O)O[CH]CC + methyl radical, [CH3]	90.3
C-C	C=CCCC(=O)O[CH]C + ethyl radical, [CH2]C	88.9
C-H	C=C[CH]CC(=O)OC(C)CC + hydrogen atom, [H]	86.2
C-C	allyl radical, [CH2]C=C + [CH2]C(=O)OC(C)CC	71.7

## OCC(Br)Oc1ccccc1

bond	radicals formed	bond dissociation enthalpy (kcal/mol)
C-H	OCC(Br)Oc1cc[c]cc1 + hydrogen atom, [H]	113.8
C-H	OCC(Br)Oc1[c]cccc1 + hydrogen atom, [H]	113.1
C-H	OCC(Br)Oc1c[c]ccc1 + hydrogen atom, [H]	112.9
O-H	[O]CC(Br)Oc1ccccc1 + hydrogen atom, [H]	107.3
C-O	[O]C(Br)CO + phenyl radical, [c]1ccccc1	100.2
C-H	OC[C](Br)Oc1ccccc1 + hydrogen atom, [H]	97.9
C-O	hydroxyl radical, [OH] + [CH2]C(Br)Oc1ccccc1	93.7
C-C	[CH2]O + Br[CH]Oc1ccccc1	87.7
C-Br	OC[CH]Oc1ccccc1 + bromine atom, [Br]	69.9
C-O	OC[CH]Br + phenoxy radical, [O]c1ccccc1	69.2

## FC(F)(F)c1ccc(C2C=N2)cc1

bond	radicals formed	bond dissociation enthalpy (kcal/mol)
C-F	fluorine atom, [F] + F[C](F)c1ccc(C2C=N2)cc1	118.9
C-H	FC(F)(F)c1[c]cc(C2C=N2)cc1 + hydrogen atom, [H]	114.2
C-H	FC(F)(F)c1c[c]c(C2C=N2)cc1 + hydrogen atom, [H]	113.6
C-C	F[C](F)F + [c]1ccc(C2C=N2)cc1	110.9
C-C	FC(F)(F)c1cc[c]cc1 + [CH]1C=N1	109.5
C-H	FC(F)(F)c1ccc([C]2C=N2)cc1 + hydrogen atom, [H]	96.7
C-H	FC(F)(F)c1ccc(C2[C]=N2)cc1 + hydrogen atom, [H]	95.9